# Computed conformers (isolated molecules, atoms numbered as in the SMILES, hydrogens last, ±0.4 kJ/mol)

## Cc1ccc(NO)c(O)c1

conformer: shape, ΔE (kJ/mol)
1: C4-C5-N6-O7 131°; C5-N6-O7-H17 148°; C5-C8-O9-H18 21°; hydrogen bond O9-H···O7 1.94 Å, 0.00
2: C4-C5-N6-O7 -124°; C5-N6-O7-H17 48°; C5-C8-O9-H18 -11°; hydrogen bond O9-H···O7 2.04 Å, 0.57
3: C4-C5-N6-O7 -32°; C5-N6-O7-H17 124°; C5-C8-O9-H18 -176°, 0.90
4: C4-C5-N6-O7 118°; C5-N6-O7-H17 100°; C5-C8-O9-H18 -177°, 8.19
5: C4-C5-N6-O7 -4°; C5-N6-O7-H17 -55°; C5-C8-O9-H18 29°, 14.12

## Cc1ccc(NO)cc1Nc1cccc(S(C)(=O)=O)n1

1: C4-C5-N6-O7 -149°; C5-N6-O7-H27 -114°; C8-C9-N10-C11 -19°; C9-N10-C11-C12 -179°; C14-C15-S16-C17 129°, 0.00
2: C4-C5-N6-O7 155°; C5-N6-O7-H27 124°; C8-C9-N10-C11 28°; C9-N10-C11-C12 20°; C14-C15-S16-C17 130°, 5.24
3: C4-C5-N6-O7 158°; C5-N6-O7-H27 124°; C8-C9-N10-C11 -48°; C9-N10-C11-C12 -3°; C14-C15-S16-C17 127°, 5.34
4: C4-C5-N6-O7 -157°; C5-N6-O7-H27 -124°; C8-C9-N10-C11 32°; C9-N10-C11-C12 20°; C14-C15-S16-C17 127°, 6.72
5: C4-C5-N6-O7 -157°; C5-N6-O7-H27 -123°; C8-C9-N10-C11 -117°; C9-N10-C11-C12 18°; C14-C15-S16-C17 128°, 8.46